## Bond dissociation enthalpies, calculated (gas phase, 298.15 K, some bonds left out, machine-learned potential, ±0.02 eV)

### C=C(C)C1CCC(C(N)=O)CC1

bond: radicals formed | bond dissociation enthalpy (eV)
- C-C: C=[C]C1CCC(C(N)=O)CC1 + [CH3] | 4.265
- C-C: C=[C]C + NC(=O)C1CC[CH]CC1 | 4.212
- C-C: C=C(C)C1CC[CH]CC1 + N[C]=O | 3.744
- C-N: C=C(C)C1CCC([C]=O)CC1 + [NH2] | 4.260
- C-H: [CH]=C(C)C1CCC(C(N)=O)CC1 + [H] | 4.844
- C-H: C=C(C)[C]1CCC(C(N)=O)CC1 + [H] | 3.734
- C-H: C=C(C)C1[CH]CC(C(N)=O)CC1 + [H] | 4.287
- C-H: C=C(C)C1C[CH]C(C(N)=O)CC1 + [H] | 4.311
- C-H: C=C(C)C1CC[C](C(N)=O)CC1 + [H] | 4.008
- N-H: C=C(C)C1CCC(C([NH])=O)CC1 + [H] | 4.849

### C=C(C)C1CCC(CF)CC1

- C-C: C=[C]C1CCC(CF)CC1 + [CH3] | 4.268
- C-C: C=[C]C + FCC1CC[CH]CC1 | 4.206
- C-C: C=C(C)C1CC[CH]CC1 + [CH2]F | 3.970
- C-F: [CH2]C1CCC(C(=C)C)CC1 + [F] | 4.909
- C-H: [CH]=C(C)C1CCC(CF)CC1 + [H] | 4.854
- C-H: [CH2]C(=C)C1CCC(CF)CC1 + [H] | 3.823
- C-H: C=C(C)[C]1CCC(CF)CC1 + [H] | 3.731
- C-H: C=C(C)C1[CH]CC(CF)CC1 + [H] | 4.304
- C-H: C=C(C)C1C[CH]C(CF)CC1 + [H] | 4.305
- C-H: C=C(C)C1CC[C](CF)CC1 + [H] | 4.241
- C-H: C=C(C)C1CCC([CH]F)CC1 + [H] | 4.327

### C=C(C)C1CCC(Oc2ccccc2)CC1

- C-C: C=[C]C1CCC(Oc2ccccc2)CC1 + [CH3] | 4.270
- C-C: C=[C]C + [CH]1CCC(Oc2ccccc2)CC1 | 4.210
- C-O: C=C(C)C1CC[CH]CC1 + [O]c1ccccc1 | 2.965
- C-O: C=C(C)C1CCC([O])CC1 + [c]1ccccc1 | 4.418
- C-H: [CH]=C(C)C1CCC(Oc2ccccc2)CC1 + [H] | 4.834
- C-H: [CH2]C(=C)C1CCC(Oc2ccccc2)CC1 + [H] | 3.822
- C-H: C=C(C)[C]1CCC(Oc2ccccc2)CC1 + [H] | 3.736
- C-H: C=C(C)C1[CH]CC(Oc2ccccc2)CC1 + [H] | 4.289
- C-H: C=C(C)C1C[CH]C(Oc2ccccc2)CC1 + [H] | 4.315
- C-H: C=C(C)C1CC[C](Oc2ccccc2)CC1 + [H] | 4.150
- C-H: C=C(C)C1CCC(Oc2[c]cccc2)CC1 + [H] | 4.848
- C-H: C=C(C)C1CCC(Oc2c[c]ccc2)CC1 + [H] | 4.875
- C-H: C=C(C)C1CCC(Oc2cc[c]cc2)CC1 + [H] | 4.925

### C=C(C)C1CCCCC1

- C-C: C=[C]C1CCCCC1 + [CH3] | 4.261
- C-C: C=[C]C + [CH]1CCCCC1 | 4.204
- C-H: [CH]=C(C)C1CCCCC1 + [H] | 4.838
- C-H: [CH2]C(=C)C1CCCCC1 + [H] | 3.822
- C-H: C=C(C)[C]1CCCCC1 + [H] | 3.723
- C-H: C=C(C)C1[CH]CCCC1 + [H] | 4.292
- C-H: C=C(C)C1C[CH]CCC1 + [H] | 4.291
- C-H: C=C(C)C1CC[CH]CC1 + [H] | 4.294

### C=CC1CCC(C(=O)O)CC1

- C-C: [CH]=C + O=C(O)C1CC[CH]CC1 | 4.339
- C-C: C=CC1CC[CH]CC1 + O=[C]O | 3.991
- C-O: C=CC1CCC([C]=O)CC1 + [OH] | 4.734
- C-H: [CH]=CC1CCC(C(=O)O)CC1 + [H] | 4.815
- C-H: C=[C]C1CCC(C(=O)O)CC1 + [H] | 4.681
- C-H: C=C[C]1CCC(C(=O)O)CC1 + [H] | 3.645
- C-H: C=CC1[CH]CC(C(=O)O)CC1 + [H] | 4.317
- C-H: C=CC1C[CH]C(C(=O)O)CC1 + [H] | 4.325
- C-H: C=CC1CC[C](C(=O)O)CC1 + [H] | 3.940
- O-H: C=CC1CCC(C([O])=O)CC1 + [H] | 4.728